**Computed bonds broken and formed (gas phase, 298.15 K, bond dissociation enthalpies in kJ/mol, ±2 kJ/mol)**

CC(=O)C1CCCC(O)C1 + F -> CF + O=CC1CCCC(O)C1: ΔH 86 kJ/mol
  broken: C-C in CC(=O)C1CCCC(O)C1 351, F-H in F 570
  formed: C-F in CF 461, C-H in O=CC1CCCC(O)C1 374

CCc1cscc1Br + N -> NCc1cscc1Br + C: ΔH 29 kJ/mol
  broken: C-C in CCc1cscc1Br 329, N-H in N 449
  formed: C-N in NCc1cscc1Br 311, C-H in C 438

ClN1CCCC1 + Br -> BrN1CCCC1 + Cl: ΔH -22 kJ/mol
  broken: N-Cl in ClN1CCCC1 233, Br-H in Br 365
  formed: N-Br in BrN1CCCC1 189, Cl-H in Cl 431